# Calculated isomers (gas phase, 298.15 K)

## C10H9NO4 (±1 kJ/mol)

isomer: ΔH relative to the lowest isomer listed (kJ/mol)
O=C(/C=C\O)Cc1ccc([N+](=O)[O-])cc1: 0.0
O=C(/C=C/O)Cc1ccc([N+](=O)[O-])cc1: 33.4

## C14H25NO3 (±3 kJ/mol)

CC(C)[C@@]12CC[C@@H]([C@@H](CO)C(=O)O)C[C@@H]1CNC2: 0.0
CO[C@@H]1CCN(CCC2(C(=O)O)CCCCC2)C1: 35.2
COC(=O)[C@@H]1C[C@@H]2O[C@H](C(C)(C)C)CCC[C@@H]2N1: 38.8
CC1(C(=O)OC2(NO)CCCCC2)CCCCC1: 89.1
C1COC[C@@H](CO[C@@H]2CCC[C@H]3CNCO[C@H]32)C1: 124.8
CCO[C@@H](N)[C@]1(CC)CC[C@@]2(C=O)CC[C@@]2(O)C1: 125.4
COC(=O)ON[C@@H]1CC[C@H]1CCC1CCCCC1: 201.1
CCO[C@@H]1CCCC[C@H]2NOC[C@@]2(C[C@H]2CO2)C1: 385.9